Calculated proton affinities (isolated molecules, 298.15 K, from a machine-learned potential, ±2 kJ/mol)

O=C(COC(F)(F)F)OC(=O)CB(O)O

| ion formed | atom | proton affinity (kJ/mol) |
| --- | --- | --- |
| O=C(COC(F)(F)F)OC(=[OH+])CB(O)O | O | 825.9 |

C#CN1CC(NC(C)=O)CC1=O

| ion formed | atom | proton affinity (kJ/mol) |
| --- | --- | --- |
| C#CN1CC(NC(C)=O)CC1=[OH+] | O | 901.0 |
| C#CN1CC(NC(C)=[OH+])CC1=O | O | 873.5 |

CN(C)COC(=O)C(N)N(C)C

| ion formed | atom | proton affinity (kJ/mol) |
| --- | --- | --- |
| CN(C)COC(=O)C(N)[NH+](C)C | N | 984.4 |
| CN(C)C(N)C(=O)OC[NH+](C)C | N | 947.1 |

CCNC(=O)C(N)[N+](=O)[O-]

| ion formed | atom | proton affinity (kJ/mol) |
| --- | --- | --- |
| CCNC(=[OH+])C(N)[N+](=O)[O-] | O | 879.7 |
| CCNC(=O)C([NH3+])[N+](=O)[O-] | N | 870.1 |

COCC(O)CS(C)(=O)=O

| ion formed | atom | proton affinity (kJ/mol) |
| --- | --- | --- |
| C[OH+]CC(O)CS(C)(=O)=O | O | 870.0 |
| COCC(O)CS(C)(=O)=[OH+] | O | 860.4 |
| COCC([OH2+])CS(C)(=O)=O | O | 857.5 |